**Conformers of CS[C@@H]1C[C@H](OC(F)(F)F)Cc2cn[nH]c21 (computed, isolated molecules, atoms numbered as in the SMILES, hydrogens last, machine-learned potential, ±0.004 eV)**

conformer  shape                                                ΔE (eV)
1          C1-S2-C3-C4 65°; C4-C5-O6-C7 103°; C5-O6-C7-F8 -57°  0.000
2          C1-S2-C3-C4 66°; C4-C5-O6-C7 168°; C5-O6-C7-F8 75°   0.032
3          C1-S2-C3-C4 66°; C4-C5-O6-C7 67°; C5-O6-C7-F8 39°    0.046
4          C1-S2-C3-C4 -73°; C4-C5-O6-C7 104°; C5-O6-C7-F8 62°  0.052
5          C1-S2-C3-C4 -77°; C4-C5-O6-C7 170°; C5-O6-C7-F8 76°  0.089